## Reaction energies, calculated (isolated molecules, 298.15 K, from a machine-learned potential, ±3 kJ/mol)

reaction                                                                                                                       type                                                   reaction enthalpy (kJ/mol)  ΔG (kJ/mol)
CN(C)N1CCOC(C=O)C1 + methane, C ⇌ formaldehyde, C=O + CC1CN(N(C)C)CCO1                                                         exchange of groups with methane                        31.6                        28.3
CN(C)N1CCOC(C=O)C1 + hydrogen, [H][H] ⇌ CN(C)N1CCOC(CO)C1                                                                      hydrogenation of the C=O bond                          -84.8                       -46.3
CN(C)N1CCOC(C=O)C1 + hydrogen peroxide, OO ⇌ CN(C)N1CCOC(C(=O)O)C1 + water, O                                                  oxidation of the C(=O)-H group with hydrogen peroxide  -368.8                      -360.9
CN(C)N1CCOC(C=O)C1 + chlorine, ClCl ⇌ CN(C)N1CC(Cl)OC(C=O)C1 + hydrogen chloride, Cl                                           chlorination of a saturated carbon                     -133.6                      -131.1
CCCCc1cccc(CN)c1 + chlorine, ClCl ⇌ CCCCc1cc(CN)ccc1Cl + hydrogen chloride, Cl                                                 chlorination of the aromatic ring                      -126.2                      -123.0
CCCCc1cccc(CN)c1 + chlorine, ClCl ⇌ CCCCc1cccc(C(N)Cl)c1 + hydrogen chloride, Cl                                               chlorination of a saturated carbon                     -143.1                      -137.6
CCCCc1cccc(CN)c1 + nitric acid, O[N+](=O)[O-] ⇌ CCCCc1cccc(CN)c1[N+](=O)[O-] + water, O                                        nitration of the aromatic ring with nitric acid        -119.2                      -109.5
CCCCc1cccc(CN)c1 + nitric acid, O[N+](=O)[O-] ⇌ CCCCc1cc(CN)ccc1[N+](=O)[O-] + water, O                                        nitration of the aromatic ring with nitric acid        -120.7                      -113.3
C=C(C)C(N)COC(C)=O + hydrogen, [H][H] ⇌ CC(=O)OCC(N)C(C)C                                                                      hydrogenation of the C=C bond                          -117.6                      -79.8
C=C(C)C(N)COC(C)=O + 1,3-butadiene, C=CC=C ⇌ CC(=O)OCC(N)C1(C)CC=CCC1                                                          Diels-Alder reaction with 1,3-butadiene                -154.6                      -86.2
C=C(C)C(N)COC(C)=O + hydrogen bromide, Br ⇌ CC(=O)OCC(N)C(C)(C)Br                                                              addition of hydrogen bromide to the C=C bond           -78.4                       -29.2
C=C(C)C(N)COC(C)=O + bromine, BrBr ⇌ CC(=O)OCC(N)C(C)(Br)CBr                                                                   addition of bromine to the C=C bond                    -121.4                      -67.9
N#CCSSCC(F)(F)F + chlorine, ClCl ⇌ N#CC(Cl)SSCC(F)(F)F + hydrogen chloride, Cl                                                 chlorination of a saturated carbon                     -91.8                       -88.3
N#CCSSCC(F)(F)F + methane, C ⇌ acetonitrile, CC#N + CSSCC(F)(F)F                                                               exchange of groups with methane                        -5.0                        -11.1
N#CCSSCC(F)(F)F + methane, C ⇌ hydrogen cyanide, C#N + CCSSCC(F)(F)F                                                           exchange of groups with methane                        23.1                        22.0
N#CCSSCC(F)(F)F + water, O ⇌ NC(=O)CSSCC(F)(F)F                                                                                addition of water to the C≡N bond                      -81.3                       -32.8
CS(=O)(=O)c1cc2cccc(C(=O)O)c2[nH]1 + methylamine, CN ⇌ CNC(=O)c1cccc2cc(S(C)(=O)=O)[nH]c12 + water, O                          condensation of the acid with methylamine              -27.0                       -24.9
CS(=O)(=O)c1cc2cccc(C(=O)O)c2[nH]1 + nitric acid, O[N+](=O)[O-] ⇌ CS(=O)(=O)c1cc2cc([N+](=O)[O-])cc(C(=O)O)c2[nH]1 + water, O  nitration of the aromatic ring with nitric acid        -123.8                      -117.4
CS(=O)(=O)c1cc2cccc(C(=O)O)c2[nH]1 + chlorine, ClCl ⇌ CS(=O)(=O)c1cc2ccc(Cl)c(C(=O)O)c2[nH]1 + hydrogen chloride, Cl           chlorination of the aromatic ring                      -97.6                       -94.6
CS(=O)(=O)c1cc2cccc(C(=O)O)c2[nH]1 + methanol, CO ⇌ COC(=O)c1cccc2cc(S(C)(=O)=O)[nH]c12 + water, O                             esterification with methanol                           -21.4                       -16.3
COc1cccc(C(=O)OCN)c1 + nitric acid, O[N+](=O)[O-] ⇌ COc1cc(C(=O)OCN)cc([N+](=O)[O-])c1 + water, O                              nitration of the aromatic ring with nitric acid        -124.5                      -118.7
COc1cccc(C(=O)OCN)c1 + chlorine, ClCl ⇌ COc1cc(C(=O)OCN)ccc1Cl + hydrogen chloride, Cl                                         chlorination of the aromatic ring                      -115.9                      -113.7
COc1cccc(C(=O)OCN)c1 + chlorine, ClCl ⇌ NCOC(=O)c1cccc(OCCl)c1 + hydrogen chloride, Cl                                         chlorination of a saturated carbon                     -124.1                      -121.1
COc1cccc(C(=O)OCN)c1 + nitric acid, O[N+](=O)[O-] ⇌ COc1ccc([N+](=O)[O-])c(C(=O)OCN)c1 + water, O                              nitration of the aromatic ring with nitric acid        -109.6                      -101.4
CS(=O)(=O)CC(=O)c1cccc(Br)c1 + methane, C ⇌ CS(=O)(=O)CC=O + Cc1cccc(Br)c1                                                     exchange of groups with methane                        43.5                        26.4
CS(=O)(=O)CC(=O)c1cccc(Br)c1 + chlorine, ClCl ⇌ CS(=O)(=O)CC(=O)c1ccc(Cl)c(Br)c1 + hydrogen chloride, Cl                       chlorination of the aromatic ring                      -113.3                      -110.4
CS(=O)(=O)CC(=O)c1cccc(Br)c1 + hydrogen chloride, Cl ⇌ CS(=O)(=O)CC(=O)c1cccc(Cl)c1 + hydrogen bromide, Br                     exchange of bromine for chlorine                       4.4                         4.2
CS(=O)(=O)CC(=O)c1cccc(Br)c1 + methylamine, CN ⇌ CN=C(CS(C)(=O)=O)c1cccc(Br)c1 + water, O                                      imine formation with methylamine                       -7.8                        -2.0
OC(c1ccccc1)c1ncccc1S + chlorine, ClCl ⇌ OC(c1ccccc1)c1nccc(Cl)c1S + hydrogen chloride, Cl                                     chlorination of the aromatic ring                      -118.1                      -115.2
OC(c1ccccc1)c1ncccc1S + chlorine, ClCl ⇌ OC(Cl)(c1ccccc1)c1ncccc1S + hydrogen chloride, Cl                                     chlorination of a saturated carbon                     -128.4                      -124.3
OC(c1ccccc1)c1ncccc1S ⇌ O=C(c1ccccc1)c1ncccc1S + hydrogen, [H][H]                                                              loss of hydrogen from the alcohol                      68.8                        32.4
OC(c1ccccc1)c1ncccc1S + nitric acid, O[N+](=O)[O-] ⇌ O=[N+]([O-])c1ccc(S)c(C(O)c2ccccc2)n1 + water, O                          nitration of the aromatic ring with nitric acid        -115.0                      -109.4